# Reaction enthalpies from bond strengths (calculated, gas phase, 298.15 K, bond dissociation enthalpies in kJ/mol, from a machine-learned potential, ±2 kJ/mol)

CS(=O)(=O)c1ccc(C=O)s1 + chlorine, ClCl → O=CCl + CS(=O)(=O)c1ccc(Cl)s1: ΔH -83.1 kJ/mol
  broken: C-C in CS(=O)(=O)c1ccc(C=O)s1 428.9, Cl-Cl in chlorine, ClCl 242.0
  formed: C-Cl in O=CCl 347.1, C-Cl in CS(=O)(=O)c1ccc(Cl)s1 406.9